Reaction enthalpies from bond strengths, computed (isolated molecules, 298.15 K, bond dissociation enthalpies in kJ/mol, from a machine-learned potential, ±2 kJ/mol)

c1coc(-c2cnc[nH]2)c1 + hydrogen fluoride, F → Fc1cnc[nH]1 + furan, c1ccoc1: ΔH 101.3 kJ/mol
  broken: C-C in c1coc(-c2cnc[nH]2)c1 566.4, F-H in hydrogen fluoride, F 570.3
  formed: C-F in Fc1cnc[nH]1 533.7, C-H in furan, c1ccoc1 501.7